Computed bond dissociation enthalpy by substituent (gas phase, 298.15 K, machine-learned potential, ±0.5 kcal/mol)

| substituent | molecule | product | bond dissociation enthalpy (kcal/mol) |
| --- | --- | --- | --- |
| propargyl | C#CCCOCOC | C#CCCOCO[CH2] + [H] | 97.2 |
| 2-thienyl | COCOCc1cccs1 | [CH2]OCOCc1cccs1 + [H] | 97.0 |
| methylsulfonyl | COCOCS(C)(=O)=O | [CH2]OCOCS(C)(=O)=O + [H] | 97.7 |
| carboxymethyl | COCOCCC(=O)O | [CH2]OCOCCC(=O)O + [H] | 97.7 |
| amino | COCOCN | [CH2]OCOCN + [H] | 97.0 |
| 4-methoxyphenyl | COCOCc1ccc(OC)cc1 | [CH2]OCOCc1ccc(OC)cc1 + [H] | 96.6 |
| acetyl | COCOCC(C)=O | [CH2]OCOCC(C)=O + [H] | 97.2 |
| cyano | COCOCC#N | [CH2]OCOCC#N + [H] | 97.5 |
| chloromethyl | COCOCCCl | [CH2]OCOCCCl + [H] | 97.6 |
| 4-nitrophenyl | COCOCc1ccc([N+](=O)[O-])cc1 | [CH2]OCOCc1ccc([N+](=O)[O-])cc1 + [H] | 97.4 |
| methylsulfinyl | COCOCS(C)=O | [CH2]OCOCS(C)=O + [H] | 98.1 |
| trifluoromethyl | COCOCC(F)(F)F | [CH2]OCOCC(F)(F)F + [H] | 97.5 |